Computed reaction enthalpies from bond strengths (isolated molecules, 298.15 K, bond dissociation enthalpies in kJ/mol, from a machine-learned potential, ±2 kJ/mol)

C#CCC(=O)OC(C=C)C(C)=O + [H][H] → C=CC(O)C(C)=O + C#CCC=O: ΔH 20 kJ/mol
  broken: O-C in C#CCC(=O)OC(C=C)C(C)=O 412, H-H in [H][H] 435
  formed: O-H in C=CC(O)C(C)=O 449, C-H in C#CCC=O 378

CCOc1cccc(-c2ccccc2)c1 + N → CCOc1cccc(N)c1 + c1ccccc1: ΔH 36 kJ/mol
  broken: C-C in CCOc1cccc(-c2ccccc2)c1 493, N-H in N 449
  formed: C-N in CCOc1cccc(N)c1 435, C-H in c1ccccc1 471

CC(Nc1ccncc1)C(=O)O + ClCl → O=C(O)C(Cl)Nc1ccncc1 + CCl: ΔH -81 kJ/mol
  broken: C-C in CC(Nc1ccncc1)C(=O)O 293, Cl-Cl in ClCl 242
  formed: C-Cl in O=C(O)C(Cl)Nc1ccncc1 266, C-Cl in CCl 350